Computed bonds broken and formed (gas phase, 298.15 K, bond dissociation enthalpies in kcal/mol, ±0.5 kcal/mol):

NC(=O)c1cc(S)ccn1 + chloromethane (CCl) → methanethiol (CS) + NC(=O)c1cc(Cl)ccn1
Broken: S-C in NC(=O)c1cc(S)ccn1 88.3, C-Cl in chloromethane (CCl) 83.6
Formed: S-C in methanethiol (CS) 74.4, C-Cl in NC(=O)c1cc(Cl)ccn1 95.9
ΔH = 171.9 - 170.3 = 1.6 kcal/mol